A distorted molecule: calculated positions (Å) and forces (eV/Å, ±0.009); atoms in the order of the SMILES, hydrogens last

# CSC/C=C\CN=[N+]=[N-]

Energy above the relaxed shape: 0.290 eV

{"atoms": ["C", "S", "C", "C", "C", "C", "N", "N", "N", "H", "H", "H", "H", "H", "H", "H", "H", "H"],
 "positions": [[1.496, 1.207, -1.651], [2.541, 0.09, -0.786], [1.329, -0.453, 0.463], [0.247, -1.247, -0.106], [-1.01, -0.893, -0.283], [-1.639, 0.381, 0.175], [-2.404, 0.198, 1.439], [-1.794, -0.281, 2.36], [-1.265, -0.755, 3.275], [0.582, 0.759, -2.094], [2.109, 1.561, -2.556], [1.225, 2.026, -1.049], [1.947, -1.071, 1.149], [1.01, 0.396, 1.024], [0.524, -2.247, -0.496], [-1.74, -1.572, -0.692], [-2.344, 0.765, -0.517], [-0.871, 1.168, 0.372]],
 "forces": [[0.384, -0.102, -3.064], [-0.029, -0.596, 0.39], [1.687, -0.625, 0.554], [0.396, -1.638, -0.798], [-1.435, 0.582, 0.102], [1.483, 0.566, 1.216], [-1.063, 0.579, -1.126], [1.918, -1.529, 2.527], [-1.002, 0.892, -1.566], [0.537, -0.038, 0.455], [-0.866, -0.267, 1.393], [-0.258, 1.131, 0.668], [-0.462, 0.294, -0.333], [-0.321, 0.663, 0.349], [-0.018, 0.677, 0.349], [0.169, -0.37, -0.208], [-0.577, 0.259, -0.63], [-0.545, -0.479, -0.279]]}